Calculated conformers (isolated molecules, atoms numbered as in the SMILES, hydrogens last, ±0.1 kcal/mol):

**CS[C@H]1c2cc([N+](=O)[O-])ccc2[C@H](S)[C@@H]1Br**

conformer: shape | ΔE (kcal/mol)
- 1: C1-S2-C3-C4 172°; C5-C6-N7-O8 -1°; C12-C13-S14-H25 -63° | 0.00
- 2: C1-S2-C3-C4 62°; C5-C6-N7-O8 -178°; C12-C13-S14-H25 -62° | 0.60
- 3: C1-S2-C3-C4 -59°; C5-C6-N7-O8 -179°; C12-C13-S14-H25 -174° | 1.18
- 4: C1-S2-C3-C4 149°; C5-C6-N7-O8 -2°; C12-C13-S14-H25 -174° | 1.58
- 5: C1-S2-C3-C4 100°; C5-C6-N7-O8 177°; C12-C13-S14-H25 -174° | 2.59

**CS[C@H]1c2cc([N+](=O)[O-])ccc2[C@@H](S)[C@H]1Br**

- 1: C1-S2-C3-C4 177°; C5-C6-N7-O8 179°; C12-C13-S14-H25 64° | 0.00
- 2: C1-S2-C3-C4 92°; C5-C6-N7-O8 -3°; C12-C13-S14-H25 63° | 0.12
- 3: C1-S2-C3-C4 -48°; C5-C6-N7-O8 2°; C12-C13-S14-H25 64° | 0.60
- 4: C1-S2-C3-C4 155°; C5-C6-N7-O8 179°; C12-C13-S14-H25 63° | 0.64

**CS[C@H]1c2cc([N+](=O)[O-])ccc2[C@@H](S)[C@@H]1Br**

- 1: C1-S2-C3-C4 174°; C5-C6-N7-O8 -1°; C12-C13-S14-H25 58° | 0.00
- 2: C1-S2-C3-C4 65°; C5-C6-N7-O8 -178°; C12-C13-S14-H25 54° | 0.74
- 3: C1-S2-C3-C4 -55°; C5-C6-N7-O8 -179°; C12-C13-S14-H25 -172° | 0.83
- 4: C1-S2-C3-C4 -55°; C5-C6-N7-O8 -179°; C12-C13-S14-H25 52° | 1.31
- 5: C1-S2-C3-C4 155°; C5-C6-N7-O8 -1°; C12-C13-S14-H25 -172° | 1.45

**CS[C@H]1c2cc[nH]c2[C@H](NC(=O)n2cnnn2)[C@@H]1S(N)(=O)=O**

- 1: C1-S2-C3-C4 151°; C8-C9-N10-C11 69°; C9-N10-C11-O12 2°; N10-C11-N13-C14 178°; C9-C18-S19-N20 52°; hydrogen bond N10-H···O21 2.02 Å | 0.00
- 2: C1-S2-C3-C4 150°; C8-C9-N10-C11 161°; C9-N10-C11-O12 -8°; N10-C11-N13-C14 -179°; C9-C18-S19-N20 62°; hydrogen bond N20-H···O12 2.01 Å | 0.77
- 3: C1-S2-C3-C4 -49°; C8-C9-N10-C11 61°; C9-N10-C11-O12 -7°; N10-C11-N13-C14 178°; C9-C18-S19-N20 176°; hydrogen bond N7-H···O12 2.13 Å; hydrogen bond N10-H···O22 1.97 Å | 0.98
- 4: C1-S2-C3-C4 -46°; C8-C9-N10-C11 72°; C9-N10-C11-O12 1°; N10-C11-N13-C14 -179°; C9-C18-S19-N20 -66° | 1.40
- 5: C1-S2-C3-C4 172°; C8-C9-N10-C11 60°; C9-N10-C11-O12 -6°; N10-C11-N13-C14 178°; C9-C18-S19-N20 176°; hydrogen bond N7-H···O12 2.15 Å; hydrogen bond N10-H···O21 1.97 Å | 1.62

**CS[C@H]1c2cc[nH]c2[C@@H](NC(=O)n2cnnn2)[C@H]1S(N)(=O)=O**

- 1: C1-S2-C3-C4 -38°; C8-C9-N10-C11 -66°; C9-N10-C11-O12 1°; N10-C11-N13-C14 179°; C9-C18-S19-N20 64° | 0.00
- 2: C1-S2-C3-C4 164°; C8-C9-N10-C11 -66°; C9-N10-C11-O12 -2°; N10-C11-N13-C14 -180°; C9-C18-S19-N20 -58°; hydrogen bond N10-H···O22 2.09 Å | 2.86
- 3: C1-S2-C3-C4 61°; C8-C9-N10-C11 -161°; C9-N10-C11-O12 11°; N10-C11-N13-C14 178°; C9-C18-S19-N20 -63°; hydrogen bond N20-H···O12 2.11 Å | 3.00
- 4: C1-S2-C3-C4 -45°; C8-C9-N10-C11 -133°; C9-N10-C11-O12 10°; N10-C11-N13-C14 177°; C9-C18-S19-N20 -180° | 3.91
- 5: C1-S2-C3-C4 62°; C8-C9-N10-C11 -66°; C9-N10-C11-O12 -1°; N10-C11-N13-C14 -179°; C9-C18-S19-N20 -58°; hydrogen bond N10-H···O22 2.06 Å | 4.38

**CS[C@H]1c2nccc(S)c2[C@H]1NN**

- 1: C1-S2-C3-C4 69°; C7-C8-S9-H20 172°; C10-C11-N12-N13 177°; C11-N12-N13-H23 156° | 0.00
- 2: C1-S2-C3-C4 -178°; C7-C8-S9-H20 177°; C10-C11-N12-N13 -60°; C11-N12-N13-H23 97° | 0.95
- 3: C1-S2-C3-C4 64°; C7-C8-S9-H20 178°; C10-C11-N12-N13 -65°; C11-N12-N13-H23 -145° | 1.78